Calculated tautomeric equilibria (gas phase, 298.15 K, ±2 kJ/mol)

tautomer A: tautomer B | ΔH (A to B) (kJ/mol) | ΔG (A to B) (kJ/mol) | B at equilibrium (%)
CON1CC(C(C)C)CC1=O: CON1CC(C(C)C)C=C1O | 84.7 | 85.2 | <1
CC(=O)Oc1nc2ccc(CN)cc2[nH]1: C=C(O)Oc1nc2ccc(CN)cc2[nH]1 | 86.5 | 90.1 | <1
CC(=O)Oc1nc2ccc(CN)cc2[nH]1: CC(=O)Oc1nc2cc(CN)ccc2[nH]1 | 0.8 | 1.3 | 37
CC(=O)Oc1nc2ccc(CN)cc2[nH]1: C=C(O)Oc1nc2cc(CN)ccc2[nH]1 | 88.0 | 91.5 | <1
NC(=O)C1CCCC1P(=O)(O)O: N=C(O)C1CCCC1P(=O)(O)O | 55.4 | 56.3 | <1
NC(=O)C1CCCC1P(=O)(O)O: NC(O)=C1CCCC1P(=O)(O)O | 80.1 | 80.9 | <1
C#CCOc1cccc(S)c1: C#CCOC1=CC=CC(=S)C1 | 88.5 | 89.4 | <1
COP(=O)(OC)OCCCCC(C)=O: C=C(O)CCCCOP(=O)(OC)OC | 30.9 | 36.5 | <1
COP(=O)(OC)OCCCCC(C)=O: COP(=O)(OC)OCCCC=C(C)O | 30.8 | 34.5 | <1
CC(N=O)C1CC1: CC(=NO)C1CC1 | -74.3 | -72.1 | >99